**Electron affinities of radicals, computed (gas phase, 298.15 K, machine-learned potential, ±0.02 eV)**

| radical | anion | electron affinity (eV) |
| --- | --- | --- |
| C=CCC[N]C(=O)C(C)N | C=CCC[N-]C(=O)C(C)N | 2.956 |
| C=CCCNC(=O)[C](C)N | C=CCCNC(=O)[C-](C)N | 0.860 |
| C=CCCNC(=O)C(C)[NH] | C=CCCNC(=O)C(C)[NH-] | 1.521 |
| CC(C)(C)[CH]C(=O)c1ccccc1 | CC(C)(C)[CH-]C(=O)c1ccccc1 | 2.107 |
| [NH]Nc1nnc2ccccc2c1Cl | [NH-]Nc1nnc2ccccc2c1Cl | 1.227 |
| N[N]c1nnc2ccccc2c1Cl | N[N-]c1nnc2ccccc2c1Cl | 1.870 |
| [CH2]C(=O)C1CCC([N+](=O)[O-])CC1 | [CH2-]C(=O)C1CCC([N+](=O)[O-])CC1 | 2.287 |
| CC(=O)[C]1CCC([N+](=O)[O-])CC1 | CC(=O)[C-]1CCC([N+](=O)[O-])CC1 | 1.988 |
| [CH2]S(=O)(=O)CC(O)(C#N)C(F)(F)F | [CH2-]S(=O)(=O)CC(O)(C#N)C(F)(F)F | 3.183 |
| CS(=O)(=O)[CH]C(O)(C#N)C(F)(F)F | CS(=O)(=O)[CH-]C(O)(C#N)C(F)(F)F | 3.420 |
| CS(=O)(=O)CC([O])(C#N)C(F)(F)F | CS(=O)(=O)CC([O-])(C#N)C(F)(F)F | 4.408 |
| [S]CC=COc1ccccc1 | [S-]CC=COc1ccccc1 | 2.324 |
| CC1[N]CC(N(C)C)N1 | CC1[N-]CC(N(C)C)N1 | 1.001 |
| CC1[N]C(N(C)C)CN1 | CC1[N-]C(N(C)C)CN1 | 1.247 |
| [C]#Cc1cc(CO)ccn1 | [C-]#Cc1cc(CO)ccn1 | 3.451 |
| C#Cc1cc(C[O])ccn1 | C#Cc1cc(C[O-])ccn1 | 2.554 |
| CN(C)C1C[C](C(=O)c2scnc2Oc2cnn[nH]2)C(CN)C1 | CN(C)C1C[C-](C(=O)c2scnc2Oc2cnn[nH]2)C(CN)C1 | 2.481 |
| CN(C)C1CC(CN)C(C(=O)c2scnc2OC2=CN=N[N]2)C1 | CN(C)C1CC(CN)C(C(=O)c2scnc2Oc2cnn[n-]2)C1 | 3.841 |